**Conformers (computed, gas phase, atoms numbered as in the SMILES, hydrogens last, ±0.1 kcal/mol)**

CN(C)CN(C)/C=C\CCO

conformer: shape | energy above the lowest (kcal/mol)
- 1: C1-N2-C4-N5 67°; N2-C4-N5-C6 61°; C4-N5-C7-C8 163°; C7-C8-C9-C10 96°; C8-C9-C10-O11 -60° | 0.00
- 2: C1-N2-C4-N5 61°; N2-C4-N5-C6 -92°; C4-N5-C7-C8 -171°; C7-C8-C9-C10 88°; C8-C9-C10-O11 -60° | 0.83
- 3: C1-N2-C4-N5 -64°; N2-C4-N5-C6 85°; C4-N5-C7-C8 170°; C7-C8-C9-C10 103°; C8-C9-C10-O11 -59° | 1.10
- 4: C1-N2-C4-N5 -170°; N2-C4-N5-C6 62°; C4-N5-C7-C8 154°; C7-C8-C9-C10 -76°; C8-C9-C10-O11 70° | 1.30

CC(=O)[C@@H]1CC[C@@H](C2CC2)C1

- 1: C1-C2-C4-C5 -76°; C6-C7-C8-C9 -88° | 0.00
- 2: C1-C2-C4-C5 -157°; C6-C7-C8-C9 -86° | 0.00
- 3: C1-C2-C4-C5 -158°; C6-C7-C8-C9 -88° | 0.01
- 4: C1-C2-C4-C5 -74°; C6-C7-C8-C9 -87° | 0.01
- 5: C1-C2-C4-C5 -170°; C6-C7-C8-C9 -159° | 0.64